Relaxed molecules, calculated positions (Å). Atoms in the order of the SMILES, hydrogens last

OC/N=C/Cl:

Bonds of each atom but hydrogen, with their lengths:
O1: C2 1.415, H6 0.958
C2: O1 1.415, N3 1.435, H7 1.091, H8 1.092
N3: C2 1.435, C4 1.253
C4: N3 1.253, Cl5 1.731, H9 1.082
Cl5: C4 1.731

Double bond: N3=C4

N3=C4 E: C2 and Cl5 on opposite sides

atom x y z
O1 0.925 -0.709 0.758
C2 -0.461 -0.665 0.474
N3 -0.795 0.380 -0.451
C4 0.127 1.109 -0.886
Cl5 -0.229 2.388 -1.996
H6 1.092 -1.456 1.334
H7 -0.799 -1.603 0.030
H8 -1.039 -0.479 1.382
H9 1.179 1.038 -0.643

C[Si](C)(C)CSC(=O)CS(C)(=O)=O:

Bonds of each atom but hydrogen, with their lengths:
C1: Si2 1.865, H14 1.092, H15 1.090, H16 1.092
Si2: C1 1.865, C3 1.866, C4 1.863, C5 1.889
C3: Si2 1.866, H17 1.092, H18 1.091, H19 1.091
C4: Si2 1.863, H20 1.091, H21 1.091, H22 1.090
C5: Si2 1.889, S6 1.806, H23 1.091, H24 1.092
S6: C5 1.806, C7 1.748
C7: S6 1.748, O8 1.211, C9 1.513
O8: C7 1.211
C9: C7 1.513, S10 1.790, H25 1.090, H26 1.090
S10: C9 1.790, C11 1.762, O12 1.432, O13 1.433
C11: S10 1.762, H27 1.086, H28 1.085, H29 1.088
O12: S10 1.432
O13: S10 1.433

Double bonds: C7=O8, S10=O12, S10=O13

atom x y z
C1 -0.283 2.039 3.057
Si2 0.925 1.297 1.845
C3 2.653 1.312 2.549
C4 0.868 2.218 0.227
C5 0.444 -0.509 1.568
S6 -1.177 -0.694 0.794
C7 -0.706 -0.746 -0.889
O8 0.435 -0.698 -1.291
C9 -1.884 -0.862 -1.832
S10 -1.943 -2.448 -2.660
C11 -0.526 -2.452 -3.707
O12 -1.778 -3.462 -1.663
O13 -3.115 -2.425 -3.484
H14 -1.302 2.005 2.667
H15 -0.268 1.508 4.009
H16 -0.039 3.084 3.257
H17 3.365 0.861 1.855
H18 2.981 2.334 2.746
H19 2.706 0.760 3.489
H20 -0.140 2.218 -0.190
H21 1.167 3.257 0.372
H22 1.535 1.767 -0.508
H23 0.387 -1.051 2.513
H24 1.159 -1.022 0.922
H25 -1.824 -0.089 -2.598
H26 -2.843 -0.798 -1.317
H27 0.366 -2.323 -3.101
H28 -0.626 -1.659 -4.441
H29 -0.536 -3.425 -4.193

CN(C)COC(=N)CP(C)C:

Bonds of each atom but hydrogen, with their lengths:
C1: N2 1.452, H12 1.096, H13 1.089, H14 1.089
N2: C1 1.452, C3 1.451, C4 1.414
C3: N2 1.451, H15 1.089, H16 1.097, H17 1.090
C4: N2 1.414, O5 1.459, H18 1.087, H19 1.088
O5: C4 1.459, C6 1.343
C6: O5 1.343, N7 1.274, C8 1.497
N7: C6 1.274, H20 1.015
C8: C6 1.497, P9 1.861, H21 1.091, H22 1.089
P9: C8 1.861, C10 1.836, C11 1.834
C10: P9 1.836, H23 1.089, H24 1.089, H25 1.090
C11: P9 1.834, H26 1.091, H27 1.090, H28 1.090

Double bond: C6=N7

atom x y z
C1 -0.892 1.537 -2.971
N2 -1.675 0.907 -1.923
C3 -1.834 -0.518 -2.145
C4 -1.235 1.230 -0.619
O5 0.111 0.709 -0.405
C6 0.644 0.952 0.803
N7 -0.008 1.597 1.687
C8 2.002 0.335 0.929
P9 2.034 -1.402 1.596
C10 0.682 -2.184 0.631
C11 1.152 -1.166 3.187
H12 0.111 1.105 -3.068
H13 -1.410 1.424 -3.922
H14 -0.791 2.600 -2.759
H15 -2.443 -0.944 -1.349
H16 -0.876 -1.051 -2.175
H17 -2.347 -0.677 -3.093
H18 -1.888 0.787 0.129
H19 -1.199 2.308 -0.478
H20 0.553 1.689 2.528
H21 2.622 0.933 1.599
H22 2.484 0.311 -0.047
H23 -0.263 -1.651 0.723
H24 0.554 -3.202 0.995
H25 0.959 -2.232 -0.422
H26 1.770 -0.578 3.867
H27 0.186 -0.676 3.061
H28 0.997 -2.144 3.643

COOC[C@@H](O)CBr:

Bonds of each atom but hydrogen, with their lengths:
C1: O2 1.416, H9 1.090, H10 1.089, H11 1.088
O2: C1 1.416, O3 1.459
O3: O2 1.459, C4 1.419
C4: O3 1.419, C5 1.521, H12 1.093, H13 1.089
C5: C4 1.521, O6 1.416, C7 1.519, H14 1.091
O6: C5 1.416, H15 0.963
C7: C5 1.519, Br8 1.945, H16 1.083, H17 1.085
Br8: C7 1.945

C5 [C@@H]: H14, O6, C7 clockwise seen from C4

atom x y z
C1 2.530 -0.619 -0.821
O2 1.490 -0.027 -0.064
O3 0.433 0.271 -1.024
C4 -0.690 -0.517 -0.661
C5 -1.296 -0.136 0.681
O6 -0.529 -0.615 1.770
C7 -1.474 1.364 0.842
Br8 -2.758 2.068 -0.438
H9 2.202 -1.557 -1.268
H10 2.872 0.068 -1.593
H11 3.327 -0.804 -0.104
H12 -0.425 -1.577 -0.656
H13 -1.399 -0.319 -1.464
H14 -2.270 -0.623 0.753
H15 0.396 -0.461 1.551
H16 -1.866 1.588 1.826
H17 -0.544 1.894 0.667